Bond dissociation enthalpies (computed, gas phase, 298.15 K, ±1.8 kJ/mol)

O=C1NCC1C1CCC1:

bond	radicals formed	bond dissociation enthalpy (kJ/mol)
C-C	O=C1[CH]CN1 + [CH]1CCC1	386.4
C-H	O=C1NC[C]1C1CCC1 + [H] (hydrogen atom)	406.0
C-H	O=C1NCC1[C]1CCC1 + [H] (hydrogen atom)	408.7
C-H	O=C1N[CH]C1C1CCC1 + [H] (hydrogen atom)	411.0
C-H	O=C1NCC1C1C[CH]C1 + [H] (hydrogen atom)	419.6
C-H	O=C1NCC1C1[CH]CC1 + [H] (hydrogen atom)	419.9
N-H	O=C1[N]CC1C1CCC1 + [H] (hydrogen atom)	453.0

CN=CNC(C)=O:

bond	radicals formed	bond dissociation enthalpy (kJ/mol)
C-N	[CH3] (methyl radical) + CC(=O)NC=[N]	334.4
C-H	[CH2]N=CNC(C)=O + [H] (hydrogen atom)	369.6
C-C	CN=CN[C]=O + [CH3] (methyl radical)	373.4
C-N	CN=C[NH] + C[C]=O (acetyl radical)	375.8
C-H	[CH2]C(=O)NC=NC + [H] (hydrogen atom)	410.1
C-H	CN=[C]NC(C)=O + [H] (hydrogen atom)	419.0
C-N	[CH]=NC + CC([NH])=O	431.1
N-H	CN=C[N]C(C)=O + [H] (hydrogen atom)	440.3

FCC#C[SiH3]:

bond	radicals formed	bond dissociation enthalpy (kJ/mol)
C-H	F[CH]C#C[SiH3] + [H] (hydrogen atom)	368.3
Si-H	FCC#C[SiH2] + [H] (hydrogen atom)	380.2
C-F	[F] (fluorine atom) + [CH2]C#C[SiH3]	402.6
C-C	[CH2]F + [C]#C[SiH3]	508.8
C-Si	[C]#CCF + [SiH3]	534.2

N#CCCC(=O)C=CS:

bond	radicals formed	bond dissociation enthalpy (kJ/mol)
C-C	[CH2]C#N + [CH2]C(=O)C=CS	323.2
S-H	N#CCCC(=O)C=C[S] + [H] (hydrogen atom)	341.6
C-C	[CH2]CC#N + O=[C]C=CS	362.5
C-S	[CH]=CC(=O)CCC#N + [SH] (sulfanyl radical)	375.4
C-H	N#CC[CH]C(=O)C=CS + [H] (hydrogen atom)	390.0
C-H	N#C[CH]CC(=O)C=CS + [H] (hydrogen atom)	390.6
C-C	N#CCC[C]=O + [CH]=CS	422.3
C-H	N#CCCC(=O)C=[C]S + [H] (hydrogen atom)	446.3
C-H	N#CCCC(=O)[C]=CS + [H] (hydrogen atom)	464.8
C-C	[C]#N + [CH2]CC(=O)C=CS	505.2

CC(C=O)CCF:

bond	radicals formed	bond dissociation enthalpy (kJ/mol)
C-C	C[CH]C=O + [CH2]CF	334.3
C-C	[CH3] (methyl radical) + O=C[CH]CCF	336.2
C-C	C[CH]CCF + [CH]=O (formyl radical)	345.5
C-H	C[C](C=O)CCF + [H] (hydrogen atom)	361.5
C-H	CC([C]=O)CCF + [H] (hydrogen atom)	374.9
C-C	[CH2]C(C)C=O + [CH2]F	387.2
C-H	CC(C=O)C[CH]F + [H] (hydrogen atom)	417.7
C-H	CC([CH]CF)C=O + [H] (hydrogen atom)	420.1
C-H	[CH2]C(C=O)CCF + [H] (hydrogen atom)	425.6
C-F	[CH2]CC(C)C=O + [F] (fluorine atom)	476.4

CP(C)CO[SiH3]:

bond	radicals formed	bond dissociation enthalpy (kJ/mol)
C-P	C[P]C + [CH2]O[SiH3]	290.1
C-P	[CH3] (methyl radical) + C[P]CO[SiH3]	318.1
C-O	[CH2]P(C)C + [O][SiH3]	375.3
Si-H	CP(C)CO[SiH2] + [H] (hydrogen atom)	387.2
C-H	CP(C)[CH]O[SiH3] + [H] (hydrogen atom)	388.8
C-H	[CH2]P(C)CO[SiH3] + [H] (hydrogen atom)	412.7
O-Si	CP(C)C[O] + [SiH3]	437.5